Calculated enthalpies of homolysis (gas phase, 298.15 K, from a machine-learned potential, ±2 kJ/mol)

[N-]=[N+]=NCC(O)CC(N)=O

bond: radicals formed | enthalpy of homolysis (kJ/mol)
N-H: [N-]=[N+]=NCC(O)CC([NH])=O + [H] (hydrogen atom) | 477.5
O-H: [N-]=[N+]=NCC([O])CC(N)=O + [H] (hydrogen atom) | 458.5
C-N: [N-]=[N+]=NCC(O)C[C]=O + [NH2] (amino radical) | 421.7
C-O: [N-]=[N+]=NC[CH]CC(N)=O + [OH] (hydroxyl radical) | 411.2
C-H: [N-]=[N+]=NCC(O)[CH]C(N)=O + [H] (hydrogen atom) | 405.3
C-H: [N-]=[N+]=N[CH]C(O)CC(N)=O + [H] (hydrogen atom) | 386.8
C-H: [N-]=[N+]=NC[C](O)CC(N)=O + [H] (hydrogen atom) | 386.3
C-C: [CH2]C(O)CN=[N+]=[N-] + N[C]=O | 378.8
C-C: [N-]=[N+]=NC[CH]O + [CH2]C(N)=O | 361.6
C-C: [CH2]N=[N+]=[N-] + NC(=O)C[CH]O | 327.1
C-N: [N]=[N+]=[N-] + [CH2]C(O)CC(N)=O | 307.8

[N-]=[N+]=NCC(O)CCO

O-H: [N-]=[N+]=NCC([O])CCO + [H] (hydrogen atom) | 450.3
O-H: [N-]=[N+]=NCC(O)CC[O] + [H] (hydrogen atom) | 443.7
C-H: [N-]=[N+]=NCC(O)[CH]CO + [H] (hydrogen atom) | 422.5
C-O: [N-]=[N+]=NC[CH]CCO + [OH] (hydroxyl radical) | 407.0
C-O: [CH2]CC(O)CN=[N+]=[N-] + [OH] (hydroxyl radical) | 399.0
C-H: [N-]=[N+]=NCC(O)C[CH]O + [H] (hydrogen atom) | 389.4
C-H: [N-]=[N+]=N[CH]C(O)CCO + [H] (hydrogen atom) | 386.1
C-H: [N-]=[N+]=NC[C](O)CCO + [H] (hydrogen atom) | 385.4
C-C: [CH2]C(O)CN=[N+]=[N-] + [CH2]O | 370.8
C-C: [N-]=[N+]=NC[CH]O + [CH2]CO | 370.6
C-C: [CH2]N=[N+]=[N-] + O[CH]CCO | 325.3
C-N: [N]=[N+]=[N-] + [CH2]C(O)CCO | 308.5

[N-]=[N+]=NCC(O)CCc1ccccc1

C-H: [N-]=[N+]=NCC(O)CCc1[c]cccc1 + [H] (hydrogen atom) | 472.9
C-H: [N-]=[N+]=NCC(O)CCc1cc[c]cc1 + [H] (hydrogen atom) | 472.3
C-H: [N-]=[N+]=NCC(O)CCc1c[c]ccc1 + [H] (hydrogen atom) | 470.5
O-H: [N-]=[N+]=NCC([O])CCc1ccccc1 + [H] (hydrogen atom) | 454.4
C-C: [CH2]CC(O)CN=[N+]=[N-] + [c]1ccccc1 (phenyl radical) | 434.1
C-H: [N-]=[N+]=NCC(O)[CH]Cc1ccccc1 + [H] (hydrogen atom) | 420.0
C-O: [N-]=[N+]=NC[CH]CCc1ccccc1 + [OH] (hydroxyl radical) | 405.7
C-H: [N-]=[N+]=NC[C](O)CCc1ccccc1 + [H] (hydrogen atom) | 391.4
C-H: [N-]=[N+]=N[CH]C(O)CCc1ccccc1 + [H] (hydrogen atom) | 387.2
C-H: [N-]=[N+]=NCC(O)C[CH]c1ccccc1 + [H] (hydrogen atom) | 371.8
C-C: [N-]=[N+]=NC[CH]O + [CH2]Cc1ccccc1 | 371.0
C-C: [CH2]N=[N+]=[N-] + O[CH]CCc1ccccc1 | 334.2
C-C: [CH2]C(O)CN=[N+]=[N-] + [CH2]c1ccccc1 (benzyl radical) | 332.0
C-N: [N]=[N+]=[N-] + [CH2]C(O)CCc1ccccc1 | 309.7

[N-]=[N+]=NCC(O)C[N+](=O)[O-]

O-H: [N-]=[N+]=NCC([O])C[N+](=O)[O-] + [H] (hydrogen atom) | 458.9
C-H: [N-]=[N+]=NCC(O)[CH][N+](=O)[O-] + [H] (hydrogen atom) | 414.2
C-O: [N-]=[N+]=NC[CH]C[N+](=O)[O-] + [OH] (hydroxyl radical) | 406.3
C-H: [N-]=[N+]=NC[C](O)C[N+](=O)[O-] + [H] (hydrogen atom) | 391.6
C-H: [N-]=[N+]=N[CH]C(O)C[N+](=O)[O-] + [H] (hydrogen atom) | 387.7
C-C: [N-]=[N+]=NC[CH]O + [CH2][N+](=O)[O-] | 367.0
C-C: [CH2]N=[N+]=[N-] + O=[N+]([O-])C[CH]O | 324.0
C-N: [N]=[N+]=[N-] + [CH2]C(O)C[N+](=O)[O-] | 305.1
C-N: [CH2]C(O)CN=[N+]=[N-] + O=[N+][O-] | 260.0

C#CCC(=NC)OC

C-H: [C]#CCC(=NC)OC + [H] (hydrogen atom) | 559.0
C-C: [C]#C + [CH2]C(=NC)OC | 486.3
C-H: C#CCC(=NC)O[CH2] + [H] (hydrogen atom) | 414.9
C-O: C#CC[C]=NC + C[O] (methoxy radical) | 401.3
C-H: C#CCC(=N[CH2])OC + [H] (hydrogen atom) | 373.7
C-H: C#C[CH]C(=NC)OC + [H] (hydrogen atom) | 368.7
C-C: C#C[CH2] + CN=[C]OC | 337.0
C-N: C#CCC(=[N])OC + [CH3] (methyl radical) | 332.9
C-O: C#CCC([O])=NC + [CH3] (methyl radical) | 300.5

C#CCC(=NCc1cccs1)OC

C-H: [C]#CCC(=NCc1cccs1)OC + [H] (hydrogen atom) | 559.2
C-H: C#CCC(=NCc1cc[c]s1)OC + [H] (hydrogen atom) | 491.6
C-C: [C]#C + [CH2]C(=NCc1cccs1)OC | 490.9
C-H: C#CCC(=NCc1[c]ccs1)OC + [H] (hydrogen atom) | 482.9
C-H: C#CCC(=NCc1c[c]cs1)OC + [H] (hydrogen atom) | 482.3
C-H: C#CCC(=NCc1cccs1)O[CH2] + [H] (hydrogen atom) | 417.5
C-O: C#CC[C]=NCc1cccs1 + C[O] (methoxy radical) | 409.1
C-C: C#CCC(=N[CH2])OC + [c]1cccs1 | 406.2
C-H: C#C[CH]C(=NCc1cccs1)OC + [H] (hydrogen atom) | 358.4
C-C: C#C[CH2] + CO[C]=NCc1cccs1 | 343.3
C-H: C#CCC(=N[CH]c1cccs1)OC + [H] (hydrogen atom) | 317.3
C-O: C#CCC([O])=NCc1cccs1 + [CH3] (methyl radical) | 307.1
C-N: C#CCC(=[N])OC + [CH2]c1cccs1 | 276.4

C#CCCC(=NCB(O)O)OC

B-O: C#CCCC(=NC[B]O)OC + [OH] (hydroxyl radical) | 632.9
C-H: [C]#CCCC(=NCB(O)O)OC + [H] (hydrogen atom) | 558.3
C-C: [C]#C + [CH2]CC(=NCB(O)O)OC | 525.1
O-H: C#CCCC(=NCB([O])O)OC + [H] (hydrogen atom) | 485.6
C-H: C#CCCC(=NCB(O)O)O[CH2] + [H] (hydrogen atom) | 418.0
C-C: C#CC[CH2] + CO[C]=NCB(O)O | 401.5
C-B: C#CCCC(=N[CH2])OC + O[B]O | 396.6
C-O: C#CCC[C]=NCB(O)O + C[O] (methoxy radical) | 395.7
C-H: C#CC[CH]C(=NCB(O)O)OC + [H] (hydrogen atom) | 387.9
C-H: C#C[CH]CC(=NCB(O)O)OC + [H] (hydrogen atom) | 374.1
C-H: C#CCCC(=N[CH]B(O)O)OC + [H] (hydrogen atom) | 354.4
C-N: C#CCCC(=[N])OC + [CH2]B(O)O | 325.3
C-C: C#C[CH2] + [CH2]C(=NCB(O)O)OC | 300.1
C-O: C#CCCC([O])=NCB(O)O + [CH3] (methyl radical) | 288.2

C#CCCC(=NCCC=C)OC

C-H: [C]#CCCC(=NCCC=C)OC + [H] (hydrogen atom) | 557.5
C-C: [C]#C + [CH2]CC(=NCCC=C)OC | 524.6
C-H: [CH]=CCCN=C(CCC#C)OC + [H] (hydrogen atom) | 466.0
C-H: C#CCCC(=NCC[C]=C)OC + [H] (hydrogen atom) | 449.2
C-C: C#CCCC(=NC[CH2])OC + [CH]=C (vinyl radical) | 425.2
C-H: C#CCCC(=NCCC=C)O[CH2] + [H] (hydrogen atom) | 413.4
C-O: C#CCC[C]=NCCC=C + C[O] (methoxy radical) | 399.8
C-C: C#CC[CH2] + C=CCCN=[C]OC | 395.9
C-H: C#CC[CH]C(=NCCC=C)OC + [H] (hydrogen atom) | 395.8
C-H: C#C[CH]CC(=NCCC=C)OC + [H] (hydrogen atom) | 373.0
C-H: C#CCCC(=N[CH]CC=C)OC + [H] (hydrogen atom) | 372.2
C-H: C#CCCC(=NC[CH]C=C)OC + [H] (hydrogen atom) | 362.8
C-N: C#CCCC(=[N])OC + [CH2]CC=C | 339.2
C-O: C#CCCC([O])=NCCC=C + [CH3] (methyl radical) | 304.4
C-C: C#C[CH2] + [CH2]C(=NCCC=C)OC | 301.3
C-C: C#CCCC(=N[CH2])OC + [CH2]C=C (allyl radical) | 271.6